Enthalpies of isomers, computed (isolated molecules, 298.15 K):

C9H18BrF3N4O2S (±1.3 kJ/mol)

isomer	enthalpy above the lowest of these (kJ/mol)
CC(C)(C)N([C@H]1O[C@@](Br)(NO)[C@@H](NN)CS1)C(F)(F)F	0.0
CC(C)(C)N([C@H]1O[C@@](Br)(NO)[C@H](NN)CS1)C(F)(F)F	7.4
CC(C)(C)N([C@H]1O[C@](Br)(NO)[C@@H](NN)CS1)C(F)(F)F	10.7
CC(C)(C)N([C@H]1O[C@](Br)(NO)[C@H](NN)CS1)C(F)(F)F	15.4

C9H10O (±0.8 kJ/mol)

isomer	enthalpy above the lowest of these (kJ/mol)
C#CC/C=C/C=C/C(C)=O	0.0
C#CC/C=C/C=C\C(C)=O	9.3
C#CC/C=C\C=C\C(C)=O	9.4
C#CC/C=C\C=C/C(C)=O	19.0

C4H3ClN2S (±1.5 kJ/mol)

isomer	enthalpy above the lowest of these (kJ/mol)
Sc1nccc(Cl)n1	0.0
Sc1ncc(Cl)cn1	14.8
Sc1cnc(Cl)nc1	23.9
Sc1ccc(Cl)nn1	103.9

C8H15NO3Si (±1 kJ/mol)

isomer	enthalpy above the lowest of these (kJ/mol)
CC(=O)CC(=O)O/N=C/[Si](C)(C)C	0.0
CC(=O)CC(=O)O/N=C\[Si](C)(C)C	0.9

C6H9ClOS (±0.8 kJ/mol)

isomer	enthalpy above the lowest of these (kJ/mol)
C#CCC[C@H](Cl)[S@@](C)=O	0.0
C#CCC[C@H](Cl)[S@](C)=O	3.5

C11H14S2 (±2 kJ/mol)

isomer	enthalpy above the lowest of these (kJ/mol)
C=CCSSCc1ccc(C)cc1	0.0
C=CCCSSCc1ccccc1	11.1
CSC/C=C/c1cccc(SC)c1	24.7
c1ccc(CSSCC2CC2)cc1	35.8
C=C[C@H](CC)S/C=C\c1cccs1	92.3
C=C[C@H](S)C[C@H](C=C)c1cccs1	107.3